## Calculated vibrations (isolated molecules, harmonic)

### CCCC(=O)c1cccc(OC)c1, C11H14O2

Frequencies (harmonic, cm-1): 29, 74, 95, 96, 107, 152, 182, 219, 251, 276, 282, 318, 375, 427, 458, 479, 514, 575, 626, 660, 700, 754, 766, 801, 874, 882, 906, 922, 930, 993, 1012, 1052, 1067, 1082, 1105, 1112, 1139, 1181, 1183, 1201, 1226, 1257, 1295, 1314, 1331, 1337, 1366, 1408, 1420, 1464, 1466, 1491, 1498, 1507, 1510, 1516, 1516, 1527, 1639, 1647, 1740, 3022, 3027, 3033, 3058, 3060, 3090, 3097, 3114, 3118, 3161, 3191, 3207, 3216, 3227
Zero-point energy: 142.9 kcal/mol
Entropy at 298.15 K (vibrations below 60 cm^-1 counted as 60): 473.5 J/(mol K)
Rotational constants (GHz): 1.792, 0.374, 0.312

### CCCC(=O)c1cccc(S)c1, C10H12OS

Frequencies (harmonic, cm-1): 26, 77, 95, 100, 138, 151, 186, 193, 252, 275, 328, 375, 413, 413, 482, 498, 601, 659, 696, 723, 752, 796, 835, 886, 917, 920, 933, 936, 995, 1014, 1043, 1068, 1112, 1114, 1124, 1146, 1192, 1235, 1257, 1306, 1332, 1336, 1340, 1408, 1421, 1461, 1464, 1498, 1509, 1510, 1516, 1624, 1636, 1744, 2718, 3021, 3033, 3057, 3061, 3091, 3114, 3118, 3183, 3198, 3199, 3214
Zero-point energy: 121.6 kcal/mol
Entropy at 298.15 K (vibrations below 60 cm^-1 counted as 60): 464.2 J/(mol K)
Rotational constants (GHz): 2.133, 0.348, 0.300

### CCc1cccc(C(=O)CC#N)c1, C11H11NO

Frequencies (harmonic, cm-1): 28, 37, 57, 104, 139, 164, 178, 238, 306, 342, 355, 362, 418, 444, 482, 512, 568, 597, 689, 708, 741, 793, 821, 866, 904, 934, 956, 965, 993, 1008, 1017, 1060, 1078, 1094, 1124, 1184, 1195, 1234, 1275, 1300, 1310, 1339, 1352, 1363, 1417, 1464, 1468, 1496, 1505, 1515, 1526, 1632, 1654, 1749, 2298, 3038, 3046, 3067, 3087, 3120, 3121, 3138, 3173, 3181, 3198, 3216
Zero-point energy: 121.1 kcal/mol
Entropy at 298.15 K (vibrations below 60 cm^-1 counted as 60): 463.1 J/(mol K)
Rotational constants (GHz): 1.051, 0.641, 0.432

### CCc1cccc(C(=O)CC2CC2)c1, C13H16O

Frequencies (harmonic, cm-1): 24, 26, 51, 85, 104, 124, 163, 197, 235, 259, 314, 355, 379, 389, 417, 476, 509, 551, 633, 663, 710, 751, 777, 792, 800, 817, 853, 864, 906, 930, 946, 968, 985, 997, 1011, 1017, 1046, 1052, 1075, 1083, 1093, 1125, 1133, 1147, 1188, 1190, 1200, 1232, 1265, 1270, 1275, 1330, 1345, 1352, 1364, 1413, 1432, 1463, 1475, 1477, 1496, 1504, 1514, 1522, 1522, 1633, 1651, 1744, 3020, 3037, 3045, 3061, 3086, 3118, 3120, 3141, 3147, 3170, 3184, 3187, 3192, 3209, 3228, 3242
Zero-point energy: 161.4 kcal/mol
Entropy at 298.15 K (vibrations below 60 cm^-1 counted as 60): 490.1 J/(mol K)
Rotational constants (GHz): 1.767, 0.300, 0.268

### CCc1cccc(C(=O)CCN)c1, C11H15NO

Frequencies (harmonic, cm-1): 24, 30, 59, 122, 125, 162, 171, 221, 266, 277, 312, 319, 385, 416, 438, 482, 506, 553, 629, 665, 709, 732, 792, 803, 832, 877, 906, 930, 938, 949, 989, 998, 1017, 1041, 1066, 1082, 1093, 1122, 1129, 1165, 1190, 1210, 1231, 1272, 1282, 1330, 1346, 1355, 1362, 1397, 1413, 1432, 1450, 1476, 1496, 1504, 1508, 1514, 1523, 1633, 1651, 1657, 1737, 3008, 3035, 3038, 3046, 3082, 3087, 3087, 3118, 3120, 3171, 3188, 3193, 3210, 3510, 3595
Zero-point energy: 151.2 kcal/mol
Entropy at 298.15 K (vibrations below 60 cm^-1 counted as 60): 475.7 J/(mol K)
Rotational constants (GHz): 1.699, 0.384, 0.331

### CN(C)CC(=O)c1cccc(Br)c1, C10H12BrNO

Frequencies (harmonic, cm-1): 24, 37, 60, 114, 131, 172, 186, 252, 258, 288, 306, 332, 376, 399, 421, 434, 472, 516, 610, 664, 687, 724, 798, 812, 879, 910, 946, 996, 1008, 1014, 1063, 1071, 1086, 1097, 1122, 1124, 1171, 1182, 1204, 1276, 1304, 1308, 1320, 1336, 1389, 1444, 1447, 1472, 1491, 1492, 1504, 1508, 1510, 1518, 1613, 1636, 1741, 2950, 2955, 2972, 3062, 3076, 3085, 3124, 3131, 3194, 3211, 3218, 3229
Zero-point energy: 126.5 kcal/mol
Entropy at 298.15 K (vibrations below 60 cm^-1 counted as 60): 481.8 J/(mol K)
Rotational constants (GHz): 0.819, 0.350, 0.259